Reaction thermochemistry, computed (gas phase, 298.15 K, ±3 kJ/mol)

reaction: heat of reaction (kJ/mol); Gibbs energy of reaction (kJ/mol); log10 K
C=COC(=O)Cc1ccccc1 + O (water) -> O=C(Cc1ccccc1)OCCO: -42; 7; -1.3
C=COC(=O)Cc1ccccc1 + C (methane) -> C=COC=O + CCc1ccccc1 (ethylbenzene): 37; 27; -4.8
C=COC(=O)Cc1ccccc1 + O[N+](=O)[O-] (nitric acid) -> C=COC(=O)Cc1ccc([N+](=O)[O-])cc1 + O (water): -126; -120; 21.0
C=COC(=O)Cc1ccccc1 + C=CC=C (1,3-butadiene) -> O=C(Cc1ccccc1)OC1CC=CCC1: -177; -112; 19.6